Conformers of CC(C)(C)[C@@H](O)c1nc(/C(Cl)=N\O)sc1Br, computed (gas phase, atoms numbered as in the SMILES, hydrogens last, ±0.1 kcal/mol)

conformer	shape	energy above the lowest (kcal/mol)
1	C1-C2-C5-O6 -62°; C2-C5-O6-H27 89°; C2-C5-C7-N8 -86°; N8-C9-C10-Cl11 -1°; C10-N12-O13-H28 180°; hydrogen bond O6-H···N8 2.21 Å	0.00
2	C1-C2-C5-O6 177°; C2-C5-O6-H27 80°; C2-C5-C7-N8 -80°; N8-C9-C10-Cl11 -178°; C10-N12-O13-H28 0°; hydrogen bond O13-H···N8 1.77 Å	0.70